**Computed conformers of O=CC/C(=N\O)C1CC1 (gas phase, atoms numbered as in the SMILES, hydrogens last, ±0.1 kcal/mol)**

conformer: shape, energy above the lowest (kcal/mol)
1: O1-C2-C3-C4 119°; C2-C3-C4-N5 80°; C4-N5-O6-H13 178°; C3-C4-C7-C8 29°, 0.00
2: O1-C2-C3-C4 124°; C2-C3-C4-N5 82°; C4-N5-O6-H13 177°; C3-C4-C7-C8 167°, 0.94
3: O1-C2-C3-C4 -9°; C2-C3-C4-N5 -80°; C4-N5-O6-H13 180°; C3-C4-C7-C8 -162°, 1.08
4: O1-C2-C3-C4 -169°; C2-C3-C4-N5 62°; C4-N5-O6-H13 -179°; C3-C4-C7-C8 -36°, 1.17